Isomers, calculated (isolated molecules, 298.15 K)

**C16H24N2S (±0.3 kcal/mol)**

{"isomer": "c1cc(CS[C@H]2CCC[C@@H]3CCCCC[C@H]32)cnn1", "relative_enthalpy_kcal_per_mol": 0.0}
{"isomer": "c1cc(CS[C@H]2CCC[C@H]3CCCCC[C@@H]32)cnn1", "relative_enthalpy_kcal_per_mol": 0.4}
{"isomer": "c1cc(CS[C@H]2CCC[C@@H]3CCCCC[C@@H]32)cnn1", "relative_enthalpy_kcal_per_mol": 2.0}
{"isomer": "c1cc(CS[C@H]2CCC[C@H]3CCCCC[C@H]32)cnn1", "relative_enthalpy_kcal_per_mol": 2.6}

**C16H11F2NO (±0.3 kcal/mol)**

{"isomer": "FC(F)c1cocc1/C=N/c1cccc2ccccc12", "relative_enthalpy_kcal_per_mol": 0.0}
{"isomer": "FC(F)c1cocc1/C=N\\c1cccc2ccccc12", "relative_enthalpy_kcal_per_mol": 4.5}

**C11H9NS (±0.2 kcal/mol)**

{"isomer": "C(=C\\c1cccs1)/c1cccnc1", "relative_enthalpy_kcal_per_mol": 0.0}
{"isomer": "C(=C/c1cccs1)/c1cccnc1", "relative_enthalpy_kcal_per_mol": 3.5}

**C9H18Si (±0.2 kcal/mol)**

{"isomer": "C=CC/C=C/C[Si](C)(C)C", "relative_enthalpy_kcal_per_mol": 0.0}
{"isomer": "C=CC/C=C\\C[Si](C)(C)C", "relative_enthalpy_kcal_per_mol": 0.6}

**C15H20O2S2 (±0.8 kcal/mol)**

{"isomer": "OCc1cccc([C@H](O)[C@]23CCCC[C@H]2SCS3)c1", "relative_enthalpy_kcal_per_mol": 0.0}
{"isomer": "COc1ccccc1S[C@]12CCCC[C@@H]1SCOC2", "relative_enthalpy_kcal_per_mol": 18.0}

**C7H6F3NOS (±0.2 kcal/mol)**

{"isomer": "N#C[C@H]1[C@H]2S[C@H]2C[C@@H]1OC(F)(F)F", "relative_enthalpy_kcal_per_mol": 0.0}
{"isomer": "N#C[C@H]1[C@H]2S[C@H]2C[C@H]1OC(F)(F)F", "relative_enthalpy_kcal_per_mol": 3.3}

**C9H6O (±0.5 kcal/mol)**

{"isomer": "C#Cc1ccc(C=O)cc1", "relative_enthalpy_kcal_per_mol": 0.0}
{"isomer": "C#Cc1ccccc1C=O", "relative_enthalpy_kcal_per_mol": 0.8}

**C9H15NO4S (±0.2 kcal/mol)**

{"isomer": "COC(=O)[C@H]1CCCCC[C@H]([N+](=O)[O-])S1", "relative_enthalpy_kcal_per_mol": 0.0}
{"isomer": "COC(=O)[C@H]1CCCCC[C@@H]([N+](=O)[O-])S1", "relative_enthalpy_kcal_per_mol": 0.8}